Proton affinities of Nc1cncc(Br)c1 (computed, isolated molecules, 298.15 K, ±1.9 kJ/mol)

{"ion_formed": "Nc1c[nH+]cc(Br)c1", "atom": "N", "proton_affinity_kj_per_mol": 933.6}
{"ion_formed": "[NH3+]c1cncc(Br)c1", "atom": "N", "proton_affinity_kj_per_mol": 835.4}